**Enthalpies of homolysis, computed (isolated molecules, 298.15 K, ±2 kJ/mol)**

**CS(=O)(=O)CCCC(=O)O**

bond,radicals formed,enthalpy of homolysis (kJ/mol)
C-S,[CH3] + O=C(O)CCC[S](=O)=O,300
C-S,C[S](=O)=O + [CH2]CCC(=O)O,306
C-C,[CH2]CS(C)(=O)=O + [CH2]C(=O)O,360
C-C,[CH2]S(C)(=O)=O + [CH2]CC(=O)O,392
C-C,[CH2]CCS(C)(=O)=O + O=[C]O,394
C-H,CS(=O)(=O)CC[CH]C(=O)O + [H],395
C-H,CS(=O)(=O)C[CH]CC(=O)O + [H],407
C-H,CS(=O)(=O)[CH]CCC(=O)O + [H],421
C-H,[CH2]S(=O)(=O)CCCC(=O)O + [H],438
C-O,CS(=O)(=O)CCC[C]=O + [OH],461
O-H,CS(=O)(=O)CCCC([O])=O + [H],463

**CS(=O)(=O)CCCN**

bond,radicals formed,enthalpy of homolysis (kJ/mol)
C-S,[CH3] + NCCC[S](=O)=O,298
C-S,C[S](=O)=O + [CH2]CCN,308
C-C,[CH2]CS(C)(=O)=O + [CH2]N,346
C-N,[CH2]CCS(C)(=O)=O + [NH2],365
C-H,CS(=O)(=O)CC[CH]N + [H],386
C-C,[CH2]S(C)(=O)=O + [CH2]CN,394
C-H,CS(=O)(=O)C[CH]CN + [H],409
C-H,CS(=O)(=O)[CH]CCN + [H],419
N-H,CS(=O)(=O)CCC[NH] + [H],419
C-H,[CH2]S(=O)(=O)CCCN + [H],439

**CS(=O)(=O)CCCc1ccccc1**

bond,radicals formed,enthalpy of homolysis (kJ/mol)
C-S,[CH3] + O=[S](=O)CCCc1ccccc1,300
C-S,C[S](=O)=O + [CH2]CCc1ccccc1,307
C-C,[CH2]CS(C)(=O)=O + [CH2]c1ccccc1,325
C-H,CS(=O)(=O)CC[CH]c1ccccc1 + [H],369
C-C,[CH2]S(C)(=O)=O + [CH2]Cc1ccccc1,395
C-H,CS(=O)(=O)C[CH]Cc1ccccc1 + [H],408
C-H,CS(=O)(=O)[CH]CCc1ccccc1 + [H],416
C-C,[CH2]CCS(C)(=O)=O + [c]1ccccc1,436
C-H,[CH2]S(=O)(=O)CCCc1ccccc1 + [H],438
C-H,CS(=O)(=O)CCCc1c[c]ccc1 + [H],471
C-H,CS(=O)(=O)CCCc1cc[c]cc1 + [H],472
C-H,CS(=O)(=O)CCCc1[c]cccc1 + [H],472